Enthalpies of homolysis, calculated (gas phase, 298.15 K, some bonds left out, ±2 kJ/mol):

CC(C)C1CCN(N)C1

bond  radicals formed            enthalpy of homolysis (kJ/mol)
C-H   [CH2]C(C)C1CCN(N)C1 + [H]  427.0
C-H   CC(C)C1[CH]CN(N)C1 + [H]   409.5
C-H   C[C](C)C1CCN(N)C1 + [H]    407.1
C-H   CC(C)[C]1CCN(N)C1 + [H]    403.3
C-H   CC(C)C1[CH]N(N)CC1 + [H]   385.0
C-H   CC(C)C1C[CH]N(N)C1 + [H]   382.9
C-C   [CH3] + C[CH]C1CCN(N)C1    372.0
C-C   C[CH]C + NN1C[CH]CC1       358.3
N-H   CC(C)C1CCN([NH])C1 + [H]   335.0
N-N   CC(C)C1CC[N]C1 + [NH2]     253.4

O=Cc1ccon1

bond  radicals formed     enthalpy of homolysis (kJ/mol)
C-H   O=Cc1[c]con1 + [H]  514.9
C-H   O=Cc1c[c]on1 + [H]  500.3
C-C   [CH]=O + [c]1ccon1  423.0
C-H   O=[C]c1ccon1 + [H]  389.1

CN(C)C1CC(c2ccccc2)C(=O)O1

bond  radicals formed                       enthalpy of homolysis (kJ/mol)
C-H   CN(C)C1CC(c2cc[c]cc2)C(=O)O1 + [H]    472.8
C-H   CN(C)C1CC(c2c[c]ccc2)C(=O)O1 + [H]    471.8
C-H   CN(C)C1CC(c2[c]cccc2)C(=O)O1 + [H]    469.1
C-H   CN(C)C1[CH]C(c2ccccc2)C(=O)O1 + [H]   411.9
C-C   CN(C)C1C[CH]C(=O)O1 + [c]1ccccc1      401.2
C-H   [CH2]N(C)C1CC(c2ccccc2)C(=O)O1 + [H]  395.8
C-H   CN(C)[C]1CC(c2ccccc2)C(=O)O1 + [H]    393.6
C-N   C[N]C + O=C1O[CH]CC1c1ccccc1          348.8
C-N   [CH3] + C[N]C1CC(c2ccccc2)C(=O)O1     338.9
C-H   CN(C)C1C[C](c2ccccc2)C(=O)O1 + [H]    336.9

O=C(OCC(F)(F)F)C(O)S

bond  radicals formed                enthalpy of homolysis (kJ/mol)
C-F   O=C(OC[C](F)F)C(O)S + [F]      528.9
O-H   [O]C(S)C(=O)OCC(F)(F)F + [H]   446.7
C-H   O=C(O[CH]C(F)(F)F)C(O)S + [H]  421.6
C-O   O=[C]C(O)S + [O]CC(F)(F)F      418.8
C-C   [CH2]OC(=O)C(O)S + F[C](F)F    401.5
S-H   O=C(OCC(F)(F)F)C(O)[S] + [H]   370.8
C-C   O=[C]OCC(F)(F)F + O[CH]S       359.5
C-H   O=C(OCC(F)(F)F)[C](O)S + [H]   346.9
C-O   O=C([CH]S)OCC(F)(F)F + [OH]    331.1
C-S   O=C([CH]O)OCC(F)(F)F + [SH]    244.1

COC(=O)C(N)C(C)(C)C

bond  radicals formed                enthalpy of homolysis (kJ/mol)
C-H   [CH2]C(C)(C)C(N)C(=O)OC + [H]  427.5
N-H   COC(=O)C([NH])C(C)(C)C + [H]   422.3
C-H   [CH2]OC(=O)C(N)C(C)(C)C + [H]  415.6
C-O   C[O] + CC(C)(C)C(N)[C]=O       415.3
C-C   COC(=O)C(N)[C](C)C + [CH3]     363.2
C-C   CO[C]=O + CC(C)(C)[CH]N        361.5
C-H   COC(=O)[C](N)C(C)(C)C + [H]    340.5
C-N   COC(=O)[CH]C(C)(C)C + [NH2]    337.4
C-C   COC(=O)[CH]N + C[C](C)C        281.4

NCCNC(=O)c1cccc(O)c1

bond  radicals formed                  enthalpy of homolysis (kJ/mol)
C-H   NCCNC(=O)c1cc[c]c(O)c1 + [H]     480.9
C-H   NCCNC(=O)c1[c]c(O)ccc1 + [H]     476.7
C-H   NCCNC(=O)c1c[c]cc(O)c1 + [H]     471.8
C-H   NCCNC(=O)c1[c]ccc(O)c1 + [H]     469.6
C-O   NCCNC(=O)c1c[c]ccc1 + [OH]       468.8
N-H   NCC[N]C(=O)c1cccc(O)c1 + [H]     450.0
C-C   NCCN[C]=O + Oc1c[c]ccc1          425.7
N-H   [NH]CCNC(=O)c1cccc(O)c1 + [H]    420.4
C-N   [NH]CCN + O=[C]c1cccc(O)c1       408.1
C-N   [CH2]CN + [NH]C(=O)c1cccc(O)c1   406.6
C-H   N[CH]CNC(=O)c1cccc(O)c1 + [H]    392.1
C-H   NC[CH]NC(=O)c1cccc(O)c1 + [H]    384.0
C-N   [NH2] + [CH2]CNC(=O)c1cccc(O)c1  370.1
O-H   NCCNC(=O)c1cccc([O])c1 + [H]     369.0
C-C   [CH2]N + [CH2]NC(=O)c1cccc(O)c1  325.2